Calculated vibrations of C=CCNc1cccc(CNc2cccc(CCO)c2)c1N, C18H23N3O (gas phase, harmonic)

Vibrational wavenumbers, cm⁻¹: 21, 24, 24, 44, 61, 77, 86, 96, 116, 138, 165, 174, 202, 234, 240, 261, 282, 302, 311, 330, 348, 363, 378, 435, 440, 465, 477, 506, 527, 534, 542, 558, 561, 606, 639, 645, 651, 691, 714, 716, 742, 764, 790, 793, 803, 854, 863, 884, 890, 895, 906, 919, 939, 950, 967, 983, 986, 993, 1008, 1014, 1025, 1053, 1092, 1109, 1115, 1128, 1135, 1166, 1180, 1187, 1199, 1205, 1216, 1224, 1231, 1256, 1280, 1286, 1308, 1311, 1330, 1344, 1350, 1361, 1368, 1379, 1388, 1391, 1426, 1450, 1457, 1482, 1484, 1490, 1515, 1520, 1522, 1526, 1538, 1542, 1616, 1638, 1654, 1657, 1662, 1694, 2991, 2995, 3012, 3032, 3044, 3070, 3097, 3106, 3141, 3156, 3164, 3176, 3178, 3192, 3198, 3209, 3221, 3237, 3515, 3552, 3576, 3626, 3803
Zero-point energy: 241.2 kcal/mol
Entropy at 298.15 K (vibrations below 60 cm^-1 counted as 60): 637.0 J/(mol K)
Rotational constants (GHz): 0.642, 0.098, 0.090